## Calculated dissociation curves (gas phase, molecules kept rigid in the shapes that they have in contact, zero with the same shapes far apart, ±0.1 kcal/mol)

### CC(=O)C1C=C1 and acetylene (C#C), O···H

| distance (Å) | interaction energy (kcal/mol) |
| --- | --- |
| 1.77 | -1.6 |
| 1.97 | -3.5 |
| 2.17 | -4.0 |
| 2.37 | -3.7 |
| 2.57 | -3.3 |
| 2.87 | -2.5 |
| 3.17 | -1.9 |
| 3.67 | -1.2 |
| 4.17 | -0.8 |
| 5.17 | -0.4 |
| 6.17 | -0.2 |
| 8.17 | -0.1 |

### N#CCCC=O and dimethylamine (CNC), C···N

| distance (Å) | interaction energy (kcal/mol) |
| --- | --- |
| 2.53 | -4.6 |
| 2.73 | -6.7 |
| 2.93 | -7.2 |
| 3.13 | -6.9 |
| 3.33 | -6.3 |
| 3.63 | -5.1 |
| 3.93 | -4.1 |
| 4.43 | -2.6 |
| 4.93 | -1.7 |
| 5.93 | -0.7 |
| 6.93 | -0.3 |
| 8.93 | -0.1 |

### acetic acid (CC(=O)O) and bromomethane (CBr), H···Br

| distance (Å) | interaction energy (kcal/mol) |
| --- | --- |
| 2.07 | -2.0 |
| 2.27 | -5.4 |
| 2.47 | -6.2 |
| 2.67 | -5.8 |
| 2.87 | -5.0 |
| 3.17 | -3.8 |
| 3.47 | -2.8 |
| 3.97 | -1.7 |
| 4.47 | -1.0 |
| 5.47 | -0.5 |
| 6.47 | -0.2 |
| 8.47 | -0.1 |